Computed positions (pm), relaxed molecules. Atoms in the order of the SMILES, hydrogens last

NCC(=O)NCc1ccc(C(F)(F)F)cc1:

Double bond: C3=O4
Aromatic bonds: C7:C8, C7:C16, C8:C9, C9:C10, C10:C15, C15:C16

Angles: N1–C2–C3 113°, C2–C3–O4 121°, C2–C3–N5 115°, O4–C3–N5 124°, C3–N5–C6 122°, N5–C6–C7 113°, C6–C7–C8 121°, C6–C7–C16 120°, C8–C7–C16 119°, C7–C8–C9 121°, C8–C9–C10 119°, C9–C10–C11 120°, C9–C10–C15 120°, C11–C10–C15 120°, C10–C11–F12 112°, C10–C11–F13 112°, C10–C11–F14 112°, F12–C11–F13 107°, F12–C11–F14 107°, F13–C11–F14 107°, C10–C15–C16 120°, C7–C16–C15 120°

atom x y z
N1 348.9 54.0 -216.4
C2 235.8 -7.9 -284.9
C3 153.3 -97.8 -194.3
O4 68.5 -172.7 -240.3
N5 180.4 -86.0 -62.6
C6 101.9 -154.9 37.7
C7 -17.8 -74.8 82.6
C8 -17.3 -8.1 204.8
C9 -126.4 68.7 244.2
C10 -236.7 78.6 160.5
C11 -352.7 165.2 199.3
F12 -468.9 115.9 155.4
F13 -363.1 179.5 331.9
F14 -341.4 288.9 148.0
C15 -238.6 12.2 38.2
C16 -129.6 -64.4 -0.4
H17 429.6 -6.6 -218.3
H18 375.5 140.1 -261.7
H19 262.2 -67.6 -372.3
H20 168.1 70.3 -319.0
H21 245.4 -13.2 -37.4
H22 69.3 -248.9 -6.5
H23 166.1 -177.2 122.8
H24 68.5 -16.5 270.1
H25 -125.7 119.8 339.3
H26 -325.4 19.4 -25.7
H27 -129.8 -116.3 -95.2

CC(=O)/C=C/C=C\C=C\c1ccc(C)cc1:

Double bonds: C2=O3, C4=C5, C6=C7, C8=C9
Aromatic bonds: C10:C11, C10:C16, C11:C12, C12:C13, C13:C15, C15:C16

Angles: C1–C2–O3 121°, C1–C2–C4 119°, O3–C2–C4 120°, C2–C4–C5 124°, C4–C5–C6 123°, C5–C6–C7 126°, C6–C7–C8 127°, C7–C8–C9 122°, C8–C9–C10 127°, C9–C10–C11 123°, C9–C10–C16 119°, C11–C10–C16 118°, C10–C11–C12 121°, C11–C12–C13 121°, C12–C13–C14 121°, C12–C13–C15 118°, C14–C13–C15 121°, C13–C15–C16 121°, C10–C16–C15 121°

C4=C5 E: C2 and C6 on opposite sides
C6=C7 Z: C5 and C8 on the same side
C8=C9 E: C7 and C10 on opposite sides

atom x y z
C1 -197.5 -414.1 -200.5
C2 -99.5 -518.1 -151.9
O3 -115.5 -636.1 -177.6
C4 17.1 -475.5 -72.5
C5 43.0 -347.9 -37.8
C6 158.0 -309.3 40.5
C7 187.2 -183.3 80.6
C8 109.8 -64.5 53.8
C9 147.2 56.7 99.6
C10 77.2 183.3 79.9
C11 -40.1 195.3 4.3
C12 -102.9 317.9 -10.2
C13 -51.6 433.3 49.5
C14 -119.0 566.2 30.8
C15 65.1 421.5 124.7
C16 128.4 298.8 139.4
H17 -239.4 -358.2 -116.8
H18 -277.3 -464.1 -254.5
H19 -147.9 -342.9 -266.5
H20 83.2 -555.7 -42.0
H21 -25.4 -270.3 -69.7
H22 225.5 -389.0 68.9
H23 277.1 -168.7 139.3
H24 19.0 -74.1 -4.3
H25 238.5 62.7 158.0
H26 -83.2 108.3 -43.5
H27 -193.8 324.5 -68.7
H28 -84.6 614.4 -60.8
H29 -227.0 554.5 23.2
H30 -97.4 633.2 113.8
H31 106.9 509.3 172.4
H32 218.9 291.9 198.4

C=C(C)CSCCc1ccccc1:

Double bond: C1=C2
Aromatic bonds: C8:C9, C8:C13, C9:C10, C10:C11, C11:C12, C12:C13

Angles: C1–C2–C3 123°, C1–C2–C4 120°, C3–C2–C4 117°, C2–C4–S5 113°, C4–S5–C6 101°, S5–C6–C7 111°, C6–C7–C8 113°, C7–C8–C9 120°, C7–C8–C13 121°, C9–C8–C13 119°, C8–C9–C10 121°, C9–C10–C11 120°, C10–C11–C12 120°, C11–C12–C13 120°, C8–C13–C12 121°

atom x y z
C1 -114.8 -251.3 62.6
C2 -26.1 -216.3 -30.9
C3 117.0 -185.7 0.9
C4 -67.9 -204.6 -174.3
S5 -56.9 -35.0 -239.4
C6 -178.6 49.2 -134.7
C7 -126.4 184.6 -86.6
C8 -11.3 172.0 9.4
C9 -32.7 122.7 138.2
C10 72.8 107.8 227.4
C11 202.0 142.3 188.8
C12 224.6 191.5 60.9
C13 118.5 206.0 -28.1
H14 -217.7 -273.2 37.1
H15 -86.2 -260.1 166.5
H16 183.4 -250.1 -56.9
H17 137.5 -200.4 106.7
H18 140.9 -82.6 -25.1
H19 -169.0 -242.3 -188.9
H20 -0.8 -261.5 -238.9
H21 -198.3 -15.2 -49.0
H22 -271.1 62.0 -190.7
H23 -209.0 237.2 -38.1
H24 -96.4 245.0 -172.5
H25 -133.0 95.5 168.9
H26 54.2 69.6 326.8
H27 284.2 131.1 258.1
H28 324.7 218.4 30.0
H29 136.7 243.5 -128.0

C=C[C@@H](C[C@@H](C=C)C(=O)OC)c1ccco1:

Double bonds: C1=C2, C6=C7, C8=O9
Aromatic bonds: C12:C13, C12:O16, C13:C14, C14:C15, C15:O16

Angles: C1–C2–C3 126°, C2–C3–C4 113°, C2–C3–C12 110°, C4–C3–C12 111°, C3–C4–C5 113°, C4–C5–C6 112°, C4–C5–C8 107°, C6–C5–C8 110°, C5–C6–C7 124°, C5–C8–O9 125°, C5–C8–O10 112°, O9–C8–O10 124°, C8–O10–C11 114°, C3–C12–C13 134°, C3–C12–O16 117°, C13–C12–O16 110°, C12–C13–C14 107°, C13–C14–C15 106°, C14–C15–O16 111°, C12–O16–C15 107°

C3 [C@@H]: H20, C4, C12 clockwise seen from C2
C5 [C@@H]: H23, C6, C8 clockwise seen from C4

atom x y z
C1 -297.2 -116.0 -176.1
C2 -269.9 -115.7 -45.7
C3 -136.3 -84.8 17.2
C4 -25.9 -58.0 -84.9
C5 111.5 -35.9 -19.3
C6 159.3 -159.0 51.8
C7 178.5 -165.8 183.4
C8 208.3 0.0 -129.7
O9 251.0 -77.7 -211.4
O10 238.5 130.7 -128.8
C11 325.5 171.9 -235.0
C12 -149.7 28.4 113.5
C13 -140.3 37.8 248.6
C14 -161.8 175.6 281.6
C15 -182.4 239.1 163.8
O16 -175.4 151.3 60.1
H17 -396.6 -139.3 -211.3
H18 -222.7 -93.3 -250.9
H19 -349.1 -138.3 24.8
H20 -107.4 -171.2 77.9
H21 -18.4 -142.3 -153.8
H22 -52.0 30.3 -143.5
H23 105.7 47.7 50.4
H24 177.8 -245.4 -11.1
H25 212.4 -257.1 230.2
H26 161.0 -80.2 247.2
H27 420.5 119.7 -228.3
H28 279.9 150.4 -331.4
H29 339.1 278.5 -221.6
H30 -120.1 -43.8 316.0
H31 -161.8 220.7 379.2
H32 -202.2 341.3 137.4